Bonds broken and formed, computed (isolated molecules, 298.15 K, bond dissociation enthalpies in kcal/mol, ±0.5 kcal/mol)

C=COCC1CO1 + CCl → CC=COCC1CO1 + Cl
Broken: C-H in C=COCC1CO1 112.8, C-Cl in CCl 83.6
Formed: C-C in CC=COCC1CO1 101.7, H-Cl in Cl 103.0
ΔH = 196.4 - 204.7 = -8.3 kcal/mol